**Computed isomers of C9H17FN2 (gas phase, 298.15 K, machine-learned potential, ±0.2 kcal/mol)**

isomer: ΔH relative to the lowest isomer listed (kcal/mol)
C[C@]12CCN[C@@H](F)C[C@H]1CCN2: 0.5
C[C@]12CCN[C@H](F)C[C@@H]1CCN2: 0.0
C[C@]12CCN[C@H](F)C[C@H]1CCN2: 0.8